**Deprotonation enthalpies, calculated (isolated molecules, 298.15 K, machine-learned potential, ±0.5 kcal/mol)**

**CCc1nc2ccc(Cl)cc2[nH]1**

ion formed: atom, deprotonation enthalpy (kcal/mol)
CCc1nc2ccc(Cl)cc2[n-]1: N, 335.6

**O=CC1CC(O)C(=O)O1**

O=CC1CC([O-])C(=O)O1: O, 348.6
O=C[C-]1CC(O)C(=O)O1: C, 349.4
O=CC1C[C-](O)C(=O)O1: C, 360.2

**OCc1ccc(-c2ccncc2)cc1**

[O-]Cc1ccc(-c2ccncc2)cc1: O, 363.4

**C=Cc1cncc(CO)c1**

C=Cc1cncc(C[O-])c1: O, 362.9